## Isomers of C7H11ClF2O (computed, isolated molecules, 298.15 K, from a machine-learned potential, ±0.9 kJ/mol)

isomer: relative enthalpy (kJ/mol)
CC[C@@H]1COC[C@]1(Cl)C(F)F: 7.0
CC[C@@H]1COC[C@@]1(Cl)C(F)F: 0.0